Conformers of C#C[C@]1(C(C)(C)C)C[C@H](C[C@H]2CCC[C@@H]2NC(C)=O)C[C@H](OC)C1 (computed, gas phase, atoms numbered as in the SMILES, hydrogens last, ±0.4 kJ/mol):

conformer,shape,ΔE (kJ/mol)
1,C2-C3-C4-C5 69°; C8-C9-C10-C11 180°; C9-C10-C11-C12 -175°; C14-C15-N16-C17 130°; C15-N16-C17-C18 177°,0.0
2,C2-C3-C4-C5 -173°; C8-C9-C10-C11 70°; C9-C10-C11-C12 80°; C14-C15-N16-C17 142°; C15-N16-C17-C18 174°,7.6
3,C2-C3-C4-C5 53°; C8-C9-C10-C11 170°; C9-C10-C11-C12 177°; C14-C15-N16-C17 155°; C15-N16-C17-C18 177°,10.5
4,C2-C3-C4-C5 -165°; C8-C9-C10-C11 90°; C9-C10-C11-C12 177°; C14-C15-N16-C17 78°; C15-N16-C17-C18 -171°; C2 on C3 equatorial; C4 on C3 axial; C10 on C9 equatorial; O22 on C21 equatorial,13.5
5,C2-C3-C4-C5 70°; C8-C9-C10-C11 -57°; C9-C10-C11-C12 85°; C14-C15-N16-C17 130°; C15-N16-C17-C18 -179°; C2 on C3 equatorial; C4 on C3 axial; C10 on C9 equatorial; O22 on C21 equatorial,16.3